# Vibrations (calculated, isolated molecules, harmonic)

## CCCNC(=O)c1cccc(C2CC2)c1, C13H17NO

Frequencies (harmonic, cm-1): 31, 43, 60, 66, 94, 116, 135, 169, 207, 236, 275, 300, 321, 346, 390, 412, 454, 482, 515, 549, 602, 672, 707, 732, 758, 776, 801, 815, 833, 853, 902, 904, 920, 936, 944, 949, 993, 1015, 1046, 1053, 1071, 1079, 1089, 1112, 1132, 1138, 1162, 1184, 1190, 1208, 1211, 1246, 1277, 1301, 1318, 1337, 1348, 1352, 1416, 1418, 1421, 1468, 1476, 1482, 1501, 1509, 1509, 1516, 1530, 1557, 1630, 1657, 1730, 3035, 3037, 3054, 3085, 3107, 3120, 3122, 3145, 3148, 3170, 3175, 3184, 3188, 3202, 3232, 3245, 3649
Zero-point energy: 7.494 eV
Entropy at 298.15 K (vibrations below 60 cm^-1 counted as 60): 514.0 J/(mol K)
Rotational constants (GHz): 1.142, 0.276, 0.237

## CCCNC(=O)c1cccc(CN)c1, C11H16N2O

Frequencies (harmonic, cm-1): 30, 42, 52, 62, 94, 119, 139, 192, 235, 252, 274, 278, 303, 332, 403, 414, 450, 462, 481, 563, 584, 675, 703, 739, 758, 796, 824, 856, 878, 903, 924, 940, 949, 1005, 1013, 1017, 1045, 1068, 1075, 1114, 1138, 1157, 1179, 1183, 1186, 1236, 1279, 1291, 1319, 1336, 1337, 1346, 1354, 1418, 1418, 1427, 1466, 1481, 1500, 1509, 1514, 1515, 1517, 1561, 1638, 1650, 1661, 1727, 2995, 3035, 3038, 3052, 3054, 3086, 3106, 3118, 3121, 3171, 3190, 3195, 3214, 3503, 3593, 3664
Zero-point energy: 7.037 eV
Entropy at 298.15 K (vibrations below 60 cm^-1 counted as 60): 508.4 J/(mol K)
Rotational constants (GHz): 1.268, 0.318, 0.267

## CCCNC(=O)c1cccc(Cl)c1, C10H12ClNO

Frequencies (harmonic, cm-1): 36, 45, 64, 92, 117, 153, 200, 235, 275, 278, 310, 332, 397, 427, 452, 481, 491, 574, 665, 692, 730, 759, 769, 821, 848, 902, 909, 930, 940, 1004, 1015, 1040, 1070, 1101, 1123, 1139, 1178, 1182, 1189, 1274, 1296, 1317, 1334, 1338, 1352, 1418, 1419, 1447, 1482, 1501, 1507, 1510, 1516, 1558, 1620, 1645, 1734, 3036, 3038, 3057, 3086, 3109, 3121, 3123, 3196, 3200, 3214, 3219, 3648
Zero-point energy: 5.535 eV
Entropy at 298.15 K (vibrations below 60 cm^-1 counted as 60): 477.7 J/(mol K)
Rotational constants (GHz): 1.467, 0.296, 0.258